**Enthalpies of isomers, calculated (gas phase, 298.15 K)**

**C14H24BFN2O2S2Si (±1.4 kJ/mol)**

{"isomer": "C[Si](C)(C)[C@H]1NC[C@H](F)[C@@H](S)[C@@H]1N(B(O)O)c1ccccc1S", "delta_h_relative_to_the_lowest_isomer_listed_kj_per_mol": 0}
{"isomer": "C[Si](C)(C)[C@H]1NC[C@H](F)[C@@H](S)[C@H]1N(B(O)O)c1ccccc1S", "delta_h_relative_to_the_lowest_isomer_listed_kj_per_mol": 7}
{"isomer": "C[Si](C)(C)[C@H]1NC[C@H](F)[C@H](S)[C@H]1N(B(O)O)c1ccccc1S", "delta_h_relative_to_the_lowest_isomer_listed_kj_per_mol": 22}

**C7H15NS (±0.8 kJ/mol)**

{"isomer": "CS[C@H]1CCC[C@H](C)N1", "delta_h_relative_to_the_lowest_isomer_listed_kj_per_mol": 0}
{"isomer": "CS[C@H]1CCC[C@@H](C)N1", "delta_h_relative_to_the_lowest_isomer_listed_kj_per_mol": 0}

**C6H9BrO2 (±1.7 kJ/mol)**

{"isomer": "CC[C@H]1C[C@H](Br)OC1=O", "delta_h_relative_to_the_lowest_isomer_listed_kj_per_mol": 0}
{"isomer": "CC[C@H]1C[C@H](Br)C(=O)O1", "delta_h_relative_to_the_lowest_isomer_listed_kj_per_mol": 6}
{"isomer": "O=C1CC[C@H](Br)C[C@H]1O", "delta_h_relative_to_the_lowest_isomer_listed_kj_per_mol": 19}
{"isomer": "CC(C)C(=O)CC(=O)Br", "delta_h_relative_to_the_lowest_isomer_listed_kj_per_mol": 33}
{"isomer": "CC(=O)[C@H](O)[C@@H]1C[C@H]1Br", "delta_h_relative_to_the_lowest_isomer_listed_kj_per_mol": 131}
{"isomer": "CC(=O)[C@H]1[C@H](Br)[C@@H]1CO", "delta_h_relative_to_the_lowest_isomer_listed_kj_per_mol": 136}